Tautomers (computed, isolated molecules, 298.15 K, from a machine-learned potential, ±0.02 eV)

tautomer A	tautomer B	ΔH (A to B) (eV)	ΔG (A to B) (eV)
N#CCNC(=O)C(N)CN	N#CCNC(O)C(N)C=N	0.991	0.982
N#CCNC(=O)C(N)CN	N#CCNC(O)C(=N)CN	0.918	0.898
N#CCNC(=O)C(N)CN	N#CCNC(O)C(N)=CN	1.003	0.994
N#CCNC(=O)C(N)CN	N#CCNC(O)=C(N)CN	1.085	1.094
N#CCNC(=O)C(N)Cc1ccccc1	N#CCNC(O)C(=N)Cc1ccccc1	0.894	0.880
N#CCNC(=O)C(N)Cc1ccccc1	N#CCNC(O)C(N)=Cc1ccccc1	1.052	1.029
N#CCNC(=O)C(N)Cc1ccccc1	N#CCN=C(O)C(N)Cc1ccccc1	0.626	0.616
N#CCNC(=O)C(N)Cc1ccccc1	N#CCNC(O)=C(N)Cc1ccccc1	1.058	1.049
N#CCNC(=O)C(N)N	N#CCNC(O)C(=N)N	0.445	0.462
N#CCNC(=O)C(N)N	N#CCNC(O)=C(N)N	1.007	1.005
N#CCNC(=O)C(N)N	N#CCN=C(O)C(N)N	0.476	0.493
N#CCNC(=O)C(N)S	N#CCNC(O)C(=N)S	0.685	0.712
N#CCNC(=O)C(N)S	N#CCNC(O)C(N)=S	0.275	0.313
N#CCNC(=O)C(N)S	N#CCNC(O)=C(N)S	0.739	0.755
N#CCNC(=O)C(N)S	N#CCN=C(O)C(N)S	0.514	0.525